**Calculated conformers (gas phase, atoms numbered as in the SMILES, hydrogens last, ±0.4 kJ/mol)**

C=C[C@H](OC/C=C/Cl)c1ccc(C(F)(F)F)cc1:

{"conformer": "1", "shape": "C1-C2-C3-O4 -124°; C2-C3-O4-C5 175°; C3-O4-C5-C6 -63°; O4-C5-C6-C7 120°; C2-C3-C9-C10 -105°", "energy_above_the_lowest_kj_per_mol": 0.00}
{"conformer": "2", "shape": "C1-C2-C3-O4 -2°; C2-C3-O4-C5 168°; C3-O4-C5-C6 174°; O4-C5-C6-C7 -3°; C2-C3-C9-C10 76°", "energy_above_the_lowest_kj_per_mol": 1.46}
{"conformer": "3", "shape": "C1-C2-C3-O4 -2°; C2-C3-O4-C5 168°; C3-O4-C5-C6 174°; O4-C5-C6-C7 -3°; C2-C3-C9-C10 -104°", "energy_above_the_lowest_kj_per_mol": 1.54}
{"conformer": "4", "shape": "C1-C2-C3-O4 -123°; C2-C3-O4-C5 162°; C3-O4-C5-C6 -81°; O4-C5-C6-C7 -9°; C2-C3-C9-C10 -91°", "energy_above_the_lowest_kj_per_mol": 2.72}
{"conformer": "5", "shape": "C1-C2-C3-O4 -2°; C2-C3-O4-C5 152°; C3-O4-C5-C6 66°; O4-C5-C6-C7 -123°; C2-C3-C9-C10 76°", "energy_above_the_lowest_kj_per_mol": 3.80}

C=C[C@H](OC/C=C/Cl)c1ccc(F)cc1:

{"conformer": "1", "shape": "C1-C2-C3-O4 -1°; C2-C3-O4-C5 169°; C3-O4-C5-C6 174°; O4-C5-C6-C7 -3°; C2-C3-C9-C10 -107°", "energy_above_the_lowest_kj_per_mol": 0.00}
{"conformer": "2", "shape": "C1-C2-C3-O4 2°; C2-C3-O4-C5 171°; C3-O4-C5-C6 -176°; O4-C5-C6-C7 -119°; C2-C3-C9-C10 -111°", "energy_above_the_lowest_kj_per_mol": 0.70}
{"conformer": "3", "shape": "C1-C2-C3-O4 -122°; C2-C3-O4-C5 67°; C3-O4-C5-C6 175°; O4-C5-C6-C7 -3°; C2-C3-C9-C10 96°", "energy_above_the_lowest_kj_per_mol": 1.78}
{"conformer": "4", "shape": "C1-C2-C3-O4 -123°; C2-C3-O4-C5 162°; C3-O4-C5-C6 -82°; O4-C5-C6-C7 -8°; C2-C3-C9-C10 84°", "energy_above_the_lowest_kj_per_mol": 1.78}
{"conformer": "5", "shape": "C1-C2-C3-O4 6°; C2-C3-O4-C5 85°; C3-O4-C5-C6 84°; O4-C5-C6-C7 6°; C2-C3-C9-C10 -122°", "energy_above_the_lowest_kj_per_mol": 3.27}

C=C[C@H](OC/C=C\Cl)c1ccc(F)cc1:

{"conformer": "1", "shape": "C1-C2-C3-O4 2°; C2-C3-O4-C5 169°; C3-O4-C5-C6 -74°; O4-C5-C6-C7 124°; C2-C3-C9-C10 -115°", "energy_above_the_lowest_kj_per_mol": 0.00}
{"conformer": "2", "shape": "C1-C2-C3-O4 2°; C2-C3-O4-C5 171°; C3-O4-C5-C6 88°; O4-C5-C6-C7 -137°; C2-C3-C9-C10 58°", "energy_above_the_lowest_kj_per_mol": 3.18}
{"conformer": "3", "shape": "C1-C2-C3-O4 2°; C2-C3-O4-C5 172°; C3-O4-C5-C6 -177°; O4-C5-C6-C7 -147°; C2-C3-C9-C10 -109°", "energy_above_the_lowest_kj_per_mol": 3.74}
{"conformer": "4", "shape": "C1-C2-C3-O4 -124°; C2-C3-O4-C5 168°; C3-O4-C5-C6 175°; O4-C5-C6-C7 -139°; C2-C3-C9-C10 87°", "energy_above_the_lowest_kj_per_mol": 5.46}

C=C[C@H](OC/C=C/Cl)c1ccccc1:

{"conformer": "1", "shape": "C1-C2-C3-O4 132°; C2-C3-O4-C5 166°; C3-O4-C5-C6 175°; O4-C5-C6-C7 -3°; C2-C3-C9-C10 -100°", "energy_above_the_lowest_kj_per_mol": 0.00}
{"conformer": "2", "shape": "C1-C2-C3-O4 2°; C2-C3-O4-C5 171°; C3-O4-C5-C6 -176°; O4-C5-C6-C7 -120°; C2-C3-C9-C10 -109°", "energy_above_the_lowest_kj_per_mol": 1.17}
{"conformer": "3", "shape": "C1-C2-C3-O4 -123°; C2-C3-O4-C5 163°; C3-O4-C5-C6 -82°; O4-C5-C6-C7 -8°; C2-C3-C9-C10 -94°", "energy_above_the_lowest_kj_per_mol": 2.19}
{"conformer": "4", "shape": "C1-C2-C3-O4 -119°; C2-C3-O4-C5 78°; C3-O4-C5-C6 82°; O4-C5-C6-C7 8°; C2-C3-C9-C10 -79°", "energy_above_the_lowest_kj_per_mol": 2.23}
{"conformer": "5", "shape": "C1-C2-C3-O4 -125°; C2-C3-O4-C5 169°; C3-O4-C5-C6 177°; O4-C5-C6-C7 -121°; C2-C3-C9-C10 84°", "energy_above_the_lowest_kj_per_mol": 3.15}

C=C[C@H](OC/C=C\Cl)c1ccccc1:

{"conformer": "1", "shape": "C1-C2-C3-O4 -125°; C2-C3-O4-C5 169°; C3-O4-C5-C6 -76°; O4-C5-C6-C7 115°; C2-C3-C9-C10 79°", "energy_above_the_lowest_kj_per_mol": 0.00}
{"conformer": "2", "shape": "C1-C2-C3-O4 2°; C2-C3-O4-C5 171°; C3-O4-C5-C6 -176°; O4-C5-C6-C7 -146°; C2-C3-C9-C10 -107°", "energy_above_the_lowest_kj_per_mol": 1.46}
{"conformer": "3", "shape": "C1-C2-C3-O4 -2°; C2-C3-O4-C5 152°; C3-O4-C5-C6 71°; O4-C5-C6-C7 -118°; C2-C3-C9-C10 -105°", "energy_above_the_lowest_kj_per_mol": 2.93}
{"conformer": "4", "shape": "C1-C2-C3-O4 -124°; C2-C3-O4-C5 169°; C3-O4-C5-C6 176°; O4-C5-C6-C7 -140°; C2-C3-C9-C10 -91°", "energy_above_the_lowest_kj_per_mol": 3.06}
{"conformer": "5", "shape": "C1-C2-C3-O4 -125°; C2-C3-O4-C5 171°; C3-O4-C5-C6 178°; O4-C5-C6-C7 151°; C2-C3-C9-C10 -105°", "energy_above_the_lowest_kj_per_mol": 3.47}

C=C[C@H](OC/C=C\F)B(O)O:

{"conformer": "1", "shape": "C1-C2-C3-O4 11°; C2-C3-O4-C5 80°; C3-O4-C5-C6 -174°; O4-C5-C6-C7 -124°; C2-C3-B9-O10 124°; hydrogen bond O10-H···O4 2.12 Å", "energy_above_the_lowest_kj_per_mol": 0.00}
{"conformer": "2", "shape": "C1-C2-C3-O4 -128°; C2-C3-O4-C5 70°; C3-O4-C5-C6 -175°; O4-C5-C6-C7 -125°; C2-C3-B9-O10 125°; hydrogen bond O10-H···O4 2.09 Å", "energy_above_the_lowest_kj_per_mol": 2.63}
{"conformer": "3", "shape": "C1-C2-C3-O4 -136°; C2-C3-O4-C5 70°; C3-O4-C5-C6 -178°; O4-C5-C6-C7 -123°; C2-C3-B9-O10 -44°; hydrogen bond O11-H···O4 2.14 Å", "energy_above_the_lowest_kj_per_mol": 6.41}
{"conformer": "4", "shape": "C1-C2-C3-O4 -126°; C2-C3-O4-C5 67°; C3-O4-C5-C6 -97°; O4-C5-C6-C7 -115°; C2-C3-B9-O10 -57°; hydrogen bond O11-H···O4 2.09 Å", "energy_above_the_lowest_kj_per_mol": 8.36}